Reaction enthalpies from bond strengths (computed, isolated molecules, 298.15 K, bond dissociation enthalpies in kcal/mol, ±0.6 kcal/mol)

C=CCC(=O)N(C)CC(C)C + CCl → C=CCC(=O)N(C)C + CC(C)CCl; broken N-C in C=CCC(=O)N(C)CC(C)C 90.8, C-Cl in CCl 83.6; formed N-C in C=CCC(=O)N(C)C 88.8, C-Cl in CC(C)CCl 85.5; ΔH 174.4 - 174.3 = 0.1 kcal/mol